**Enthalpies of isomers of C11H21N, calculated (isolated molecules, 298.15 K, from a machine-learned potential, ±0.9 kJ/mol)**

isomer                           ΔH relative to the lowest isomer listed (kJ/mol)
CC[C@@H]1CCN[C@@H]2CCCC[C@@H]12  0.0
CC[C@@H]1CCN[C@H]2CCCC[C@H]12    25.2
CC[C@@H]1CCN[C@H]2CCCC[C@@H]12   15.1
CC[C@@H]1CCN[C@@H]2CCCC[C@H]12   4.2